**Computed conformers (gas phase, atoms numbered as in the SMILES, hydrogens last, ±0.1 kcal/mol)**

C[C@H]1CC[C@@H](S(=O)(=O)[C@H]2CCOc3c[nH]nc32)O1:

conformer: shape, energy above the lowest (kcal/mol)
1: C4-C5-S6-O7 -65°; C5-S6-C9-C10 -120°, 0.00
2: C4-C5-S6-O7 -179°; C5-S6-C9-C10 -174°, 0.50
3: C4-C5-S6-O7 56°; C5-S6-C9-C10 -87°, 0.55
4: C4-C5-S6-O7 -82°; C5-S6-C9-C10 62°, 0.88
5: C4-C5-S6-O7 64°; C5-S6-C9-C10 -110°, 1.07

C[C@H]1CC[C@@H](S(=O)(=O)[C@@H]2CCOc3c[nH]nc32)O1:

1: C4-C5-S6-O7 62°; C5-S6-C9-C10 -170°, 0.00
2: C4-C5-S6-O7 -71°; C5-S6-C9-C10 -172°, 1.18
3: C4-C5-S6-O7 -69°; C5-S6-C9-C10 -170°, 1.36
4: C4-C5-S6-O7 59°; C5-S6-C9-C10 -173°, 2.54
5: C4-C5-S6-O7 51°; C5-S6-C9-C10 58°, 4.23

CC(=O)NC/C(O)=C/Cl:

1: C1-C2-N4-C5 177°; C2-N4-C5-C6 76°; N4-C5-C6-O7 -65°; C5-C6-O7-H16 5°; hydrogen bond O7-H···O3 1.80 Å, 0.00
2: C1-C2-N4-C5 172°; C2-N4-C5-C6 -90°; N4-C5-C6-O7 -69°; C5-C6-O7-H16 177°, 0.75
3: C1-C2-N4-C5 171°; C2-N4-C5-C6 -91°; N4-C5-C6-O7 -66°; C5-C6-O7-H16 177°, 0.77
4: C1-C2-N4-C5 -12°; C2-N4-C5-C6 -82°; N4-C5-C6-O7 -179°; C5-C6-O7-H16 180°, 3.30

17
CC(=O)NC/C(O)=C/Cl conformer 1, 0.00 kcal/mol
C 1.348 1.862 -1.635
C 0.953 1.074 -0.417
O 0.917 1.586 0.699
N 0.630 -0.222 -0.610
C 0.284 -1.097 0.503
C -1.093 -0.858 1.050
O -1.327 0.334 1.627
C -2.028 -1.810 0.979
Cl -3.610 -1.598 1.615
H 1.527 1.238 -2.506
H 0.552 2.571 -1.858
H 2.244 2.430 -1.400
H 0.583 -0.581 -1.545
H 0.372 -2.125 0.164
H 1.017 -0.928 1.294
H -0.535 0.891 1.514
H -1.833 -2.768 0.527

17
CC(=O)NC/C(O)=C/Cl conformer 2, 0.75 kcal/mol
C 2.580 0.754 0.767
C 1.163 0.997 0.314
O 0.451 1.840 0.830
N 0.734 0.218 -0.720
C -0.655 0.248 -1.128
C -1.477 -0.760 -0.393
O -1.176 -2.034 -0.745
C -2.381 -0.425 0.528
Cl -3.278 -1.649 1.358
H 2.551 0.300 1.757
H 3.085 1.712 0.853
H 3.136 0.106 0.094
H 1.299 -0.561 -1.003
H -1.032 1.247 -0.929
H -0.714 0.046 -2.197
H -1.707 -2.632 -0.204
H -2.579 0.591 0.818

17
CC(=O)NC/C(O)=C/Cl conformer 3, 0.77 kcal/mol
C -1.349 -0.170 -2.439
C -0.285 0.362 -1.513
O 0.880 0.465 -1.851
N -0.719 0.724 -0.270
C 0.233 1.056 0.770
C 0.616 -0.144 1.574
O -0.422 -0.645 2.288
C 1.842 -0.667 1.557
Cl 2.206 -2.071 2.500
H -1.218 0.286 -3.417
H -2.358 0.017 -2.080
H -1.202 -1.243 -2.547
H -1.648 0.464 0.006
H -0.210 1.803 1.428
H 1.111 1.476 0.291
H -0.120 -1.438 2.747
H 2.643 -0.275 0.957

17
CC(=O)NC/C(O)=C/Cl conformer 4, 3.30 kcal/mol
C 2.035 0.439 -0.494
C 1.086 1.487 0.030
O 1.181 2.664 -0.263
N 0.105 1.057 0.883
C -0.250 -0.312 1.141
C -1.166 -0.927 0.122
O -1.466 -2.206 0.440
C -1.619 -0.291 -0.960
Cl -2.665 -1.109 -2.068
H 2.736 0.927 -1.161
H 2.580 -0.032 0.323
H 1.496 -0.339 -1.035
H -0.536 1.779 1.163
H 0.648 -0.928 1.205
H -0.733 -0.379 2.116
H -2.057 -2.558 -0.238
H -1.374 0.727 -1.203

CC(=O)NC/C(O)=C\Cl:

1: C1-C2-N4-C5 -177°; C2-N4-C5-C6 -74°; N4-C5-C6-O7 72°; C5-C6-O7-H16 -14°; hydrogen bond O7-H···O3 1.80 Å, 0.00
2: C1-C2-N4-C5 -173°; C2-N4-C5-C6 -77°; N4-C5-C6-O7 67°; C5-C6-O7-H16 -8°; hydrogen bond O7-H···O3 1.80 Å, 0.06
3: C1-C2-N4-C5 177°; C2-N4-C5-C6 75°; N4-C5-C6-O7 -71°; C5-C6-O7-H16 12°; hydrogen bond O7-H···O3 1.80 Å, 0.35
4: C1-C2-N4-C5 177°; C2-N4-C5-C6 -131°; N4-C5-C6-O7 -54°; C5-C6-O7-H16 178°, 6.04
5: C1-C2-N4-C5 174°; C2-N4-C5-C6 -104°; N4-C5-C6-O7 -54°; C5-C6-O7-H16 178°, 6.09

17
CC(=O)NC/C(O)=C\Cl conformer 1, 0.00 kcal/mol
C -2.104 1.754 -0.555
C -1.052 0.700 -0.762
O -1.236 -0.255 -1.512
N 0.103 0.854 -0.082
C 1.217 -0.071 -0.247
C 0.992 -1.392 0.425
O 0.081 -2.215 -0.147
C 1.637 -1.809 1.519
Cl 2.836 -0.859 2.325
H -2.392 2.149 -1.525
H -1.769 2.568 0.083
H -2.979 1.284 -0.112
H 0.185 1.598 0.584
H 1.357 -0.242 -1.315
H 2.107 0.403 0.152
H -0.429 -1.695 -0.796
H 1.446 -2.771 1.965

17
CC(=O)NC/C(O)=C\Cl conformer 2, 0.06 kcal/mol
C -2.315 -0.180 1.606
C -0.982 0.276 1.079
O -0.586 1.429 1.227
N -0.227 -0.657 0.462
C 1.144 -0.383 0.049
C 1.231 0.446 -1.197
O 0.799 1.726 -1.105
C 1.720 0.016 -2.365
Cl 2.319 -1.587 -2.607
H -2.213 -0.377 2.672
H -2.673 -1.083 1.116
H -3.036 0.622 1.476
H -0.611 -1.567 0.293
H 1.638 0.153 0.861
H 1.646 -1.332 -0.101
H 0.371 1.843 -0.236
H 1.775 0.655 -3.230

17
CC(=O)NC/C(O)=C\Cl conformer 3, 0.35 kcal/mol
C -1.891 -2.068 0.034
C -0.632 -1.313 -0.296
O -0.072 -1.411 -1.384
N -0.153 -0.504 0.673
C 1.096 0.229 0.513
C 0.976 1.414 -0.398
O 0.810 1.150 -1.716
C 1.044 2.689 -0.003
Cl 1.270 3.155 1.646
H -1.809 -2.572 0.995
H -2.073 -2.795 -0.749
H -2.731 -1.376 0.079
H -0.674 -0.394 1.524
H 1.428 0.546 1.496
H 1.836 -0.456 0.097
H 0.611 0.200 -1.812
H 0.964 3.507 -0.699

17
CC(=O)NC/C(O)=C\Cl conformer 4, 6.04 kcal/mol
C 2.066 0.208 2.061
C 0.693 -0.226 1.610
O 0.104 -1.153 2.135
N 0.170 0.485 0.575
C -1.111 0.154 -0.009
C -1.005 0.088 -1.496
O -0.473 1.246 -2.000
C -1.374 -0.924 -2.281
Cl -2.039 -2.393 -1.680
H 2.037 0.399 3.130
H 2.427 1.095 1.544
H 2.758 -0.613 1.887
H 0.695 1.241 0.176
H -1.421 -0.802 0.402
H -1.860 0.905 0.255
H -0.385 1.173 -2.954
H -1.283 -0.884 -3.357

C[Si](C)(C)[C@H](C=O)/C=C\S:

1: C1-Si2-C5-C6 -50°; Si2-C5-C6-O7 -94°; Si2-C5-C8-C9 -97°; C8-C9-S10-H24 -153°, 0.00
2: C1-Si2-C5-C6 -58°; Si2-C5-C6-O7 85°; Si2-C5-C8-C9 -98°; C8-C9-S10-H24 -157°, 0.92
3: C1-Si2-C5-C6 -169°; Si2-C5-C6-O7 -92°; Si2-C5-C8-C9 -95°; C8-C9-S10-H24 8°, 0.99
4: C1-Si2-C5-C6 -61°; Si2-C5-C6-O7 91°; Si2-C5-C8-C9 -160°; C8-C9-S10-H24 -8°, 2.82

CNc1cnc(Sc2ccncn2)cc1CNC(C)=O:

1: C1-N2-C3-C4 6°; N5-C6-S7-C8 78°; C6-S7-C8-C9 -2°; C14-C15-C16-N17 -99°; C15-C16-N17-C18 -101°; hydrogen bond N2-H···O20 1.90 Å, 0.00
2: C1-N2-C3-C4 7°; N5-C6-S7-C8 -78°; C6-S7-C8-C9 3°; C14-C15-C16-N17 -99°; C15-C16-N17-C18 -102°; hydrogen bond N2-H···O20 1.89 Å, 0.06
3: C1-N2-C3-C4 7°; N5-C6-S7-C8 -82°; C6-S7-C8-C9 2°; C14-C15-C16-N17 -101°; C15-C16-N17-C18 -103°; hydrogen bond N2-H···O20 1.90 Å, 0.08
4: C1-N2-C3-C4 -7°; N5-C6-S7-C8 74°; C6-S7-C8-C9 -2°; C14-C15-C16-N17 101°; C15-C16-N17-C18 103°; hydrogen bond N2-H···O20 1.89 Å, 0.09
5: C1-N2-C3-C4 6°; N5-C6-S7-C8 98°; C6-S7-C8-C9 -175°; C14-C15-C16-N17 -99°; C15-C16-N17-C18 -102°; hydrogen bond N2-H···O20 1.90 Å, 0.74